Conformers (calculated, gas phase, atoms numbered as in the SMILES, hydrogens last, ±0.004 eV)

C=C[C@@H]1C[C@@H]2S[C@@H](C(=O)N[C@]34CCCCO[C@H]3CS4)SC[C@H]2N1:

conformer: shape | relative energy (eV)
1: C1-C2-C3-C4 -125°; S6-C7-C8-O9 -11°; C7-C8-N10-C11 -171°; C8-N10-C11-C12 -76°; C4 on C5 equatorial; C8 on C7 axial; N23 on C22 equatorial | 0.000
2: C1-C2-C3-C4 -124°; S6-C7-C8-O9 143°; C7-C8-N10-C11 179°; C8-N10-C11-C12 -71°; C4 on C5 equatorial; C8 on C7 axial; N23 on C22 equatorial | 0.027
3: C1-C2-C3-C4 123°; S6-C7-C8-O9 10°; C7-C8-N10-C11 -178°; C8-N10-C11-C12 67°; C4 on C5 equatorial; C8 on C7 axial; N23 on C22 equatorial | 0.032
4: C1-C2-C3-C4 111°; S6-C7-C8-O9 -7°; C7-C8-N10-C11 -170°; C8-N10-C11-C12 -75°; C4 on C5 equatorial; C8 on C7 axial; N23 on C22 equatorial | 0.052
5: C1-C2-C3-C4 113°; S6-C7-C8-O9 143°; C7-C8-N10-C11 169°; C8-N10-C11-C12 -179°; C4 on C5 equatorial; C8 on C7 axial; N23 on C22 equatorial | 0.128

C=C[C@@H]1C[C@@H]2S[C@H](C(=O)N[C@@]34CCCCO[C@H]3CS4)SC[C@H]2N1:

1: C1-C2-C3-C4 -125°; S6-C7-C8-O9 112°; C7-C8-N10-C11 175°; C8-N10-C11-C12 68°; C4 on C5 equatorial; C8 on C7 equatorial; N23 on C22 equatorial | 0.000
2: C1-C2-C3-C4 124°; S6-C7-C8-O9 118°; C7-C8-N10-C11 177°; C8-N10-C11-C12 65°; C4 on C5 equatorial; C8 on C7 equatorial; N23 on C22 equatorial | 0.029
3: C1-C2-C3-C4 125°; S6-C7-C8-O9 124°; C7-C8-N10-C11 180°; C8-N10-C11-C12 67°; C4 on C5 equatorial; C8 on C7 equatorial; N23 on C22 equatorial | 0.036
4: C1-C2-C3-C4 -18°; S6-C7-C8-O9 117°; C7-C8-N10-C11 177°; C8-N10-C11-C12 65°; C4 on C5 equatorial; C8 on C7 equatorial; N23 on C22 equatorial | 0.073
5: C1-C2-C3-C4 -8°; S6-C7-C8-O9 116°; C7-C8-N10-C11 176°; C8-N10-C11-C12 68°; C4 on C5 equatorial; C8 on C7 equatorial; N23 on C22 equatorial | 0.074

C=C[C@@H]1CC[C@@H](C#CC#N)C[C@@H]1[N+](=O)[O-]:

1: C1-C2-C3-C4 -120°; C11-C12-N13-O14 -67°; C2 on C3 equatorial; C7 on C6 equatorial; N13 on C12 axial | 0.000
2: C1-C2-C3-C4 143°; C11-C12-N13-O14 -74°; C2 on C3 equatorial; C7 on C6 equatorial; N13 on C12 axial | 0.042
3: C1-C2-C3-C4 -124°; C11-C12-N13-O14 -57° | 0.224
4: C1-C2-C3-C4 -123°; C11-C12-N13-O14 -21° | 0.234
5: C1-C2-C3-C4 9°; C11-C12-N13-O14 132° | 0.236

C=C[C@@H]1CC[C@H](C#CC#N)C[C@@H]1[N+](=O)[O-]:

1: C1-C2-C3-C4 -127°; C11-C12-N13-O14 -11°; C2 on C3 axial; C7 on C6 equatorial; N13 on C12 equatorial | 0.000
2: C1-C2-C3-C4 -13°; C11-C12-N13-O14 169°; C2 on C3 axial; C7 on C6 equatorial; N13 on C12 equatorial | 0.029
3: C1-C2-C3-C4 128°; C11-C12-N13-O14 0°; C2 on C3 axial; C7 on C6 equatorial; N13 on C12 equatorial | 0.071
4: C1-C2-C3-C4 0°; C11-C12-N13-O14 66°; C2 on C3 equatorial; C7 on C6 axial; N13 on C12 axial | 0.136
5: C1-C2-C3-C4 -115°; C11-C12-N13-O14 -45° | 0.233